# Reaction energies (computed, gas phase, 298.15 K, from a machine-learned potential, ±0.03 eV)

reaction: type; reaction enthalpy (eV); Gibbs energy of reaction (eV)
C=C(CCl)COC=CBr + C=CC=C -> C=C(CCl)COC1CC=CCC1Br: Diels-Alder reaction with 1,3-butadiene; -1.867; -1.194
C=C(CCl)COC=CBr + C -> C=C(C)CCl + COC=CBr: exchange of groups with methane; 0.179; 0.069
C=C(CCl)COC=CBr + O -> C=C(CO)COC=CBr + Cl: exchange of chlorine for hydroxyl; 0.225; 0.253
C=C(CCl)COC=CBr + Br -> C=C(CCl)COCC(Br)Br: addition of hydrogen bromide to the C=C bond; -0.558; -0.065
COCC(C)(C)OC(C)=O + ClCl -> COCC(C)(C)OC(=O)CCl + Cl: chlorination of a saturated carbon; -1.028; -0.988
COCC(C)(C)OC(C)=O + C -> CC + COCC(C)OC(C)=O: exchange of groups with methane; 0.210; 0.140
COCC(C)(C)OC(C)=O + O -> CC(=O)O + COCC(C)(C)O: hydrolysis of the C(=O)-O bond; -0.019; -0.083
COCC(C)(C)OC(C)=O + ClCl -> COC(Cl)C(C)(C)OC(C)=O + Cl: chlorination of a saturated carbon; -1.478; -1.433
CC(=O)c1cccc(C=CCN(C)C)c1 + NO -> CC(=NO)c1cccc(C=CCN(C)C)c1 + O: oxime formation; -0.427; -0.374
CC(=O)c1cccc(C=CCN(C)C)c1 + Br -> CC(=O)c1cccc(CC(Br)CN(C)C)c1: addition of hydrogen bromide to the C=C bond; -0.711; -0.196
CC(=O)c1cccc(C=CCN(C)C)c1 + [H][H] -> CC(=O)c1cccc(CCCN(C)C)c1: hydrogenation of the C=C bond; -1.189; -0.777
CC(=O)c1cccc(C=CCN(C)C)c1 + Cl -> CC(=O)c1cccc(CC(Cl)CN(C)C)c1: addition of hydrogen chloride to the C=C bond; -0.623; -0.115
NCCCC[N+](=O)[O-] + ClCl -> NCCC(Cl)C[N+](=O)[O-] + Cl: chlorination of a saturated carbon; -1.244; -1.230
NCCCC[N+](=O)[O-] + ClCl -> NCC(Cl)CC[N+](=O)[O-] + Cl: chlorination of a saturated carbon; -1.321; -1.293
NCCCC[N+](=O)[O-] + C -> CCCN + CC[N+](=O)[O-]: exchange of groups with methane; 0.171; 0.054
NCCCC[N+](=O)[O-] + 3 [H][H] -> NCCCCN + 2 O: reduction of the nitro group with hydrogen; -4.365; -4.241